Electron affinities of radicals, computed (gas phase, 298.15 K, ±0.5 kcal/mol)

radical                               anion                                  electron affinity (kcal/mol)
CNC(=O)[C](N)O                        CNC(=O)[C-](N)O                        18.9
CNC(=O)[C](N)NC(C)=O                  CNC(=O)[C-](N)NC(C)=O                  25.9
CNC(=O)[C](N)OC(C)=O                  CNC(=O)[C-](N)OC(C)=O                  26.9
CNC(=O)[C](N)S                        CNC(=O)[C-](N)S                        27.4
CNC(=O)[C](N)SC                       CNC(=O)[C-](N)SC                       27.8
CNC(=O)[C](N)c1ccccc1                 CNC(=O)[C-](N)c1ccccc1                 29.2
CNC(=O)[C](N)c1ccc(F)cc1              CNC(=O)[C-](N)c1ccc(F)cc1              30.9
CNC(=O)[C](N)S(C)=O                   CNC(=O)[C-](N)S(C)=O                   39.4
CNC(=O)[C](N)c1ccc(C(F)(F)F)cc1       CNC(=O)[C-](N)c1ccc(C(F)(F)F)cc1       39.7
CNC(=O)C([NH])c1ccccc1                CNC(=O)C([NH-])c1ccccc1                40.5
CNC(=O)C([NH])O                       CNC(=O)C([NH-])O                       41.9
CNC(=O)C([NH])NC(C)=O                 CNC(=O)C([NH-])NC(C)=O                 44.4
CNC(=O)C([NH])c1ccc(F)cc1             CNC(=O)C([NH-])c1ccc(F)cc1             44.5
CNC(=O)[C](N)S(C)(=O)=O               CNC(=O)[C-](N)S(C)(=O)=O               45.8
[CH2]C(=O)NC(N)C(=O)NC                [CH2-]C(=O)NC(N)C(=O)NC                46.4
CNC(=O)C([NH])c1ccc(C(F)(F)F)cc1      CNC(=O)C([NH-])c1ccc(C(F)(F)F)cc1      48.6
CNC(=O)[C](N)c1ccc([N+](=O)[O-])cc1   CNC(=O)[C-](N)c1ccc([N+](=O)[O-])cc1   49.7
[CH2]C(=O)OC(N)C(=O)NC                [CH2-]C(=O)OC(N)C(=O)NC                51.1
CNC(=O)C([NH])c1ccc([N+](=O)[O-])cc1  CNC(=O)C([NH-])c1ccc([N+](=O)[O-])cc1  52.2
[CH2]S(=O)C(N)C(=O)NC                 [CH2-]S(=O)C(N)C(=O)NC                 54.0
CNC(=O)C(N)[O]                        CNC(=O)C(N)[O-]                        60.7
[CH2]S(=O)(=O)C(N)C(=O)NC             [CH2-]S(=O)(=O)C(N)C(=O)NC             62.2
CNC(=O)C(N)[S]                        CNC(=O)C(N)[S-]                        62.7
C[N]C(=O)C(N)c1ccccc1                 C[N-]C(=O)C(N)c1ccccc1                 67.2
C[N]C(=O)C(N)SC                       C[N-]C(=O)C(N)SC                       67.5
C[N]C(=O)C(N)S                        C[N-]C(=O)C(N)S                        70.1
C[N]C(=O)C(N)c1ccc(F)cc1              C[N-]C(=O)C(N)c1ccc(F)cc1              71.0
C[N]C(=O)C(N)O                        C[N-]C(=O)C(N)O                        71.1
C[N]C(=O)C(N)c1ccc(C(F)(F)F)cc1       C[N-]C(=O)C(N)c1ccc(C(F)(F)F)cc1       73.8
CNC(=O)C(N)[N]C(C)=O                  CNC(=O)C(N)[N-]C(C)=O                  75.9
C[N]C(=O)C(N)c1ccc([N+](=O)[O-])cc1   C[N-]C(=O)C(N)c1ccc([N+](=O)[O-])cc1   77.1
C[N]C(=O)C(N)[N+](=O)[O-]             C[N-]C(=O)C(N)[N+](=O)[O-]             77.9
C[N]C(=O)C(N)S(C)=O                   C[N-]C(=O)C(N)S(C)=O                   78.0
C[N]C(=O)C(N)S(C)(=O)=O               C[N-]C(=O)C(N)S(C)(=O)=O               79.0